Reaction enthalpies from bond strengths (calculated, gas phase, 298.15 K, bond dissociation enthalpies in kcal/mol, ±0.5 kcal/mol)

CSC1CC(CN)CCC1=O + C (methane) → CSC1CC(C)CCC1=O + CN (methylamine); broken C-C in CSC1CC(CN)CCC1=O 82.2, C-H in C (methane) 104.7; formed C-C in CSC1CC(C)CCC1=O 89.8, C-H in CN (methylamine) 92.7; ΔH 186.9 - 182.5 = 4.4 kcal/mol